**Bond strengths, calculated (isolated molecules, 298.15 K, from a machine-learned potential, ±2 kJ/mol)**

COC(=O)CC(O)(OC)c1ccc(C#N)cc1

bond: radicals formed; bond dissociation enthalpy (kJ/mol)
C-O: [CH3] + COC(O)(CC([O])=O)c1ccc(C#N)cc1; 380
C-O: C[O] + COC(O)(C[C]=O)c1ccc(C#N)cc1; 430
C-C: CO[C]=O + [CH2]C(O)(OC)c1ccc(C#N)cc1; 409
C-C: [CH2]C(=O)OC + CO[C](O)c1ccc(C#N)cc1; 322
C-O: CO[C](CC(=O)OC)c1ccc(C#N)cc1 + [OH]; 384
C-O: COC(=O)C[C](O)c1ccc(C#N)cc1 + C[O]; 325
C-O: COC(=O)CC([O])(O)c1ccc(C#N)cc1 + [CH3]; 367
C-C: CO[C](O)CC(=O)OC + N#Cc1cc[c]cc1; 422
C-C: COC(=O)CC(O)(OC)c1cc[c]cc1 + [C]#N; 561
C-H: [CH2]OC(=O)CC(O)(OC)c1ccc(C#N)cc1 + [H]; 429
C-H: COC(=O)[CH]C(O)(OC)c1ccc(C#N)cc1 + [H]; 414
O-H: COC(=O)CC([O])(OC)c1ccc(C#N)cc1 + [H]; 472
C-H: [CH2]OC(O)(CC(=O)OC)c1ccc(C#N)cc1 + [H]; 409
C-H: COC(=O)CC(O)(OC)c1[c]cc(C#N)cc1 + [H]; 480
C-H: COC(=O)CC(O)(OC)c1c[c]c(C#N)cc1 + [H]; 478

O=S(=O)(Nc1cc2ncccc2nn1)C1CCCC1F

N-S: O=[S](=O)C1CCCC1F + [NH]c1cc2ncccc2nn1; 269
C-N: [NH]S(=O)(=O)C1CCCC1F + [c]1cc2ncccc2nn1; 441
C-S: O=[S](=O)Nc1cc2ncccc2nn1 + FC1[CH]CCC1; 306
C-F: O=S(=O)(Nc1cc2ncccc2nn1)C1[CH]CCC1 + [F]; 465
N-H: O=S(=O)([N]c1cc2ncccc2nn1)C1CCCC1F + [H]; 419
C-H: O=S(=O)(Nc1[c]c2ncccc2nn1)C1CCCC1F + [H]; 480
C-H: O=S(=O)(Nc1cc2n[c]ccc2nn1)C1CCCC1F + [H]; 446
C-H: O=S(=O)(Nc1cc2nc[c]cc2nn1)C1CCCC1F + [H]; 476
C-H: O=S(=O)(Nc1cc2ncc[c]c2nn1)C1CCCC1F + [H]; 481
C-H: O=S(=O)(Nc1cc2ncccc2nn1)[C]1CCCC1F + [H]; 405
C-H: O=S(=O)(Nc1cc2ncccc2nn1)C1[CH]CCC1F + [H]; 405
C-H: O=S(=O)(Nc1cc2ncccc2nn1)C1C[CH]CC1F + [H]; 411
C-H: O=S(=O)(Nc1cc2ncccc2nn1)C1CC[CH]C1F + [H]; 415
C-H: O=S(=O)(Nc1cc2ncccc2nn1)C1CCC[C]1F + [H]; 415

CN(C)CC1(C(=O)O)CC1C=O

C-N: [CH3] + C[N]CC1(C(=O)O)CC1C=O; 338
C-N: C[N]C + [CH2]C1(C(=O)O)CC1C=O; 342
C-C: [CH2]N(C)C + O=CC1C[C]1C(=O)O; 391
C-C: CN(C)C[C]1CC1C=O + O=[C]O; 435
C-O: CN(C)CC1([C]=O)CC1C=O + [OH]; 475
C-C: CN(C)CC1(C(=O)O)[CH]C1 + [CH]=O; 392
C-H: [CH2]N(C)CC1(C(=O)O)CC1C=O + [H]; 402
C-H: CN(C)[CH]C1(C(=O)O)CC1C=O + [H]; 391
O-H: CN(C)CC1(C([O])=O)CC1C=O + [H]; 436
C-H: CN(C)CC1(C(=O)O)[CH]C1C=O + [H]; 464
C-H: CN(C)CC1(C(=O)O)C[C]1C=O + [H]; 433
C-H: CN(C)CC1(C(=O)O)CC1[C]=O + [H]; 375

COC(NC(=O)c1ccccc1)C(C)(C)C

C-O: [CH3] + CC(C)(C)C([O])NC(=O)c1ccccc1; 351
C-O: C[O] + CC(C)(C)[CH]NC(=O)c1ccccc1; 356
C-N: CO[CH]C(C)(C)C + [NH]C(=O)c1ccccc1; 401
C-N: COC([NH])C(C)(C)C + O=[C]c1ccccc1; 409
C-C: COC(N[C]=O)C(C)(C)C + [c]1ccccc1; 423
C-C: CO[CH]NC(=O)c1ccccc1 + C[C](C)C; 352
C-C: COC(NC(=O)c1ccccc1)[C](C)C + [CH3]; 371
C-H: [CH2]OC(NC(=O)c1ccccc1)C(C)(C)C + [H]; 405
C-H: CO[C](NC(=O)c1ccccc1)C(C)(C)C + [H]; 414
N-H: COC([N]C(=O)c1ccccc1)C(C)(C)C + [H]; 447
C-H: COC(NC(=O)c1[c]cccc1)C(C)(C)C + [H]; 463
C-H: COC(NC(=O)c1c[c]ccc1)C(C)(C)C + [H]; 472
C-H: COC(NC(=O)c1cc[c]cc1)C(C)(C)C + [H]; 472
C-H: [CH2]C(C)(C)C(NC(=O)c1ccccc1)OC + [H]; 425

CC(C)CNC(=O)NCC(F)(F)F

C-C: [CH3] + C[CH]CNC(=O)NCC(F)(F)F; 374
C-C: C[CH]C + [CH2]NC(=O)NCC(F)(F)F; 347
C-N: [CH2]C(C)C + [NH]C(=O)NCC(F)(F)F; 387
C-N: CC(C)C[NH] + O=[C]NCC(F)(F)F; 400
C-N: CC(C)CN[C]=O + [NH]CC(F)(F)F; 397
C-N: CC(C)CNC([NH])=O + [CH2]C(F)(F)F; 383
C-C: [CH2]NC(=O)NCC(C)C + F[C](F)F; 392
C-F: CC(C)CNC(=O)NC[C](F)F + [F]; 534
C-H: [CH2]C(C)CNC(=O)NCC(F)(F)F + [H]; 426
C-H: C[C](C)CNC(=O)NCC(F)(F)F + [H]; 407
C-H: CC(C)[CH]NC(=O)NCC(F)(F)F + [H]; 394
N-H: CC(C)C[N]C(=O)NCC(F)(F)F + [H]; 431
N-H: CC(C)CNC(=O)[N]CC(F)(F)F + [H]; 427
C-H: CC(C)CNC(=O)N[CH]C(F)(F)F + [H]; 399

NS(=O)(=O)c1cncc(B(O)O)c1

N-S: [NH2] + O=[S](=O)c1cncc(B(O)O)c1; 322
C-S: N[S](=O)=O + OB(O)c1c[c]cnc1; 349
C-B: NS(=O)(=O)c1c[c]cnc1 + O[B]O; 496
B-O: NS(=O)(=O)c1cncc([B]O)c1 + [OH]; 622
N-H: [NH]S(=O)(=O)c1cncc(B(O)O)c1 + [H]; 445
C-H: NS(=O)(=O)c1[c]ncc(B(O)O)c1 + [H]; 453
C-H: NS(=O)(=O)c1cn[c]c(B(O)O)c1 + [H]; 440
O-H: NS(=O)(=O)c1cncc(B([O])O)c1 + [H]; 484
C-H: NS(=O)(=O)c1[c]c(B(O)O)cnc1 + [H]; 476

SCc1cnsc1

C-S: [SH] + [CH2]c1cnsc1; 262
C-C: [CH2]S + [c]1cnsc1; 415
S-H: [S]Cc1cnsc1 + [H]; 367
C-H: S[CH]c1cnsc1 + [H]; 352
C-H: SCc1[c]nsc1 + [H]; 463
C-H: SCc1[c]snc1 + [H]; 491

CC(=O)CNC(=O)C(N)OC(C)=O

C-C: [CH3] + CC(=O)OC(N)C(=O)NC[C]=O; 352
C-C: C[C]=O + [CH2]NC(=O)C(N)OC(C)=O; 312
C-N: [CH2]C(C)=O + CC(=O)OC(N)C([NH])=O; 385
C-N: CC(=O)C[NH] + CC(=O)OC(N)[C]=O; 414
C-C: CC(=O)CN[C]=O + CC(=O)O[CH]N; 347
C-N: CC(=O)CNC(=O)[CH]OC(C)=O + [NH2]; 346
C-O: CC(=O)CNC(=O)[CH]N + CC([O])=O; 306
C-O: CC(=O)CNC(=O)C(N)[O] + C[C]=O; 402
C-C: CC(=O)CNC(=O)C(N)O[C]=O + [CH3]; 389
C-H: [CH2]C(=O)CNC(=O)C(N)OC(C)=O + [H]; 394
C-H: CC(=O)[CH]NC(=O)C(N)OC(C)=O + [H]; 351
N-H: CC(=O)C[N]C(=O)C(N)OC(C)=O + [H]; 461
C-H: CC(=O)CNC(=O)[C](N)OC(C)=O + [H]; 360
N-H: CC(=O)CNC(=O)C([NH])OC(C)=O + [H]; 427
C-H: [CH2]C(=O)OC(N)C(=O)NCC(C)=O + [H]; 412